Conformers of O=[N+]([O-])CCCCCS (computed, gas phase, atoms numbered as in the SMILES, hydrogens last, from a machine-learned potential, ±0.4 kJ/mol):

conformer	shape	energy above the lowest (kJ/mol)
1	O1-N2-C4-C5 118°; N2-C4-C5-C6 -61°; C4-C5-C6-C7 -179°; C5-C6-C7-C8 180°; C6-C7-C8-S9 -179°	0.0
2	O1-N2-C4-C5 -69°; N2-C4-C5-C6 -56°; C4-C5-C6-C7 -60°; C5-C6-C7-C8 -176°; C6-C7-C8-S9 178°	0.1
3	O1-N2-C4-C5 -119°; N2-C4-C5-C6 60°; C4-C5-C6-C7 179°; C5-C6-C7-C8 180°; C6-C7-C8-S9 -178°	0.3
4	O1-N2-C4-C5 110°; N2-C4-C5-C6 -55°; C4-C5-C6-C7 -59°; C5-C6-C7-C8 -175°; C6-C7-C8-S9 -61°	1.3
5	O1-N2-C4-C5 89°; N2-C4-C5-C6 179°; C4-C5-C6-C7 180°; C5-C6-C7-C8 179°; C6-C7-C8-S9 64°	2.1